Reaction thermochemistry, computed (isolated molecules, 298.15 K, machine-learned potential, ±1.2 kcal/mol):

reaction	type	ΔH (kcal/mol)
CN(C)c1cccc2c1C(NS(=O)(=O)c1cnco1)CC2 + chlorine, ClCl -> CN(C)c1cc(Cl)cc2c1C(NS(=O)(=O)c1cnco1)CC2 + hydrogen chloride, Cl	chlorination of the aromatic ring	-29.4
CN(C)c1cccc2c1C(NS(=O)(=O)c1cnco1)CC2 + chlorine, ClCl -> CN(C)c1cccc2c1C(NS(=O)(=O)c1cnco1)CC2Cl + hydrogen chloride, Cl	chlorination of a saturated carbon	-29.4
CN(C)c1cccc2c1C(NS(=O)(=O)c1cnco1)CC2 + nitric acid, O[N+](=O)[O-] -> CN(C)c1cc([N+](=O)[O-])cc2c1C(NS(=O)(=O)c1cnco1)CC2 + water, O	nitration of the aromatic ring with nitric acid	-29.3
CN(C)c1cccc2c1C(NS(=O)(=O)c1cnco1)CC2 + nitric acid, O[N+](=O)[O-] -> CN(C)c1c([N+](=O)[O-])ccc2c1C(NS(=O)(=O)c1cnco1)CC2 + water, O	nitration of the aromatic ring with nitric acid	-24.7